Relaxed molecules, computed positions (nm). Atoms in the order of the SMILES, hydrogens last

atom,x (nm),y (nm),z (nm)
C1,0.0856,-0.0213,-0.2761
C2,0.1998,-0.0171,-0.2079
C3,0.2128,-0.0063,-0.0582
C4,0.0815,0.0003,0.0143
C5,0.0175,-0.1165,0.0558
C6,-0.1054,-0.1118,0.1199
C7,-0.1637,0.0120,0.1418
N8,-0.2933,0.0183,0.2101
O9,-0.3442,-0.0873,0.2450
O10,-0.3427,0.1286,0.2280
C11,-0.1034,0.1302,0.1017
C12,0.0196,0.1231,0.0378
H13,-0.0106,-0.0171,-0.2267
H14,0.0860,-0.0292,-0.3838
H15,0.2937,-0.0216,-0.2620
H16,0.2704,-0.0917,-0.0219
H17,0.2721,0.0823,-0.0346
H18,0.0646,-0.2122,0.0376
H19,-0.1559,-0.2012,0.1530
H20,-0.1523,0.2243,0.1209
H21,0.0682,0.2142,0.0056

Bonds of each atom but hydrogen, with their lengths:
C1: C2 0.1331, H13 0.1082, H14 0.1080
C2: C1 0.1331, C3 0.1507, H15 0.1085
C3: C2 0.1507, C4 0.1501, H16 0.1092, H17 0.1092
C4: C3 0.1501, C5 0.1395, C12 0.1395
C5: C4 0.1395, C6 0.1387, H18 0.1082
C6: C5 0.1387, C7 0.1386, H19 0.1079
C7: C6 0.1386, N8 0.1466, C11 0.1386
N8: C7 0.1466, O9 0.1223, O10 0.1222
O9: N8 0.1223
O10: N8 0.1222
C11: C7 0.1386, C12 0.1388, H20 0.1078
C12: C4 0.1395, C11 0.1388, H21 0.1082

Double bonds: C1=C2, N8=O9
Aromatic bonds: C4:C5, C4:C12, C5:C6, C6:C7, C7:C11, C11:C12

SMILES: C=CCc1ccc([N+](=O)[O-])cc1


atom,x (nm),y (nm),z (nm)
O1,0.1889,0.2706,-0.0415
C2,0.1312,0.1832,0.0181
N3,0.1471,0.1527,0.1516
C4,0.0706,0.0456,0.1959
O5,0.0681,0.0056,0.3093
C6,-0.0064,-0.0086,0.0767
C7,-0.1553,-0.0199,0.1077
C8,-0.2331,-0.0830,-0.0069
O9,-0.1851,-0.2119,-0.0397
C10,0.0287,0.0858,-0.0388
C11,0.0848,0.0227,-0.1639
C12,0.1676,-0.0974,-0.1628
O13,0.0296,-0.1034,-0.2028
H14,0.2085,0.2045,0.2124
H15,0.0310,-0.1095,0.0585
H16,-0.1671,-0.0805,0.1975
H17,-0.1964,0.0793,0.1287
H18,-0.2310,-0.0181,-0.0950
H19,-0.3374,-0.0942,0.0225
H20,-0.1123,-0.1998,-0.1017
H21,-0.0585,0.1451,-0.0673
H22,0.0985,0.0917,-0.2462
H23,0.1900,-0.1474,-0.0694
H24,0.2382,-0.1133,-0.2431

Bonds of each atom but hydrogen, with their lengths:
O1: C2 0.1205
C2: O1 0.1205, N3 0.1379, C10 0.1524
N3: C2 0.1379, C4 0.1389, H14 0.1007
C4: N3 0.1389, O5 0.1203, C6 0.1519
O5: C4 0.1203
C6: C4 0.1519, C7 0.1525, C10 0.1532, H15 0.1091
C7: C6 0.1525, C8 0.1522, H16 0.1090, H17 0.1094
C8: C7 0.1522, O9 0.1414, H18 0.1094, H19 0.1089
O9: C8 0.1414, H20 0.0964
C10: C2 0.1524, C6 0.1532, C11 0.1509, H21 0.1092
C11: C10 0.1509, C12 0.1459, O13 0.1430, H22 0.1083
C12: C11 0.1459, O13 0.1438, H23 0.1083, H24 0.1081
O13: C11 0.1430, C12 0.1438

Double bonds: O1=C2, C4=O5

SMILES: O=C1NC(=O)[C@@H](CCO)[C@@H]1[C@H]1CO1


atom,x (nm),y (nm),z (nm)
C1,0.4032,-0.0861,0.1424
O2,0.2667,-0.0955,0.1854
P3,0.1807,0.0363,0.1863
O4,0.2311,0.1492,0.2624
O5,0.1606,0.0606,0.0318
C6,0.1211,0.1910,-0.0146
O7,0.0428,-0.0184,0.2408
C8,-0.0278,-0.1152,0.1660
C9,-0.1296,-0.0499,0.0754
O10,-0.1586,0.0663,0.0734
O11,-0.1869,-0.1436,-0.0025
C12,-0.2778,-0.0911,-0.0976
C13,-0.2063,-0.0146,-0.2081
C14,-0.2967,0.0543,-0.3064
O15,-0.0859,-0.0102,-0.2138
H16,0.4477,-0.1833,0.1600
H17,0.4071,-0.0618,0.0364
H18,0.4553,-0.0101,0.2002
H19,0.1133,0.1828,-0.1224
H20,0.0247,0.2180,0.0276
H21,0.1965,0.2639,0.0139
H22,0.0385,-0.1770,0.1058
H23,-0.0804,-0.1797,0.2364
H24,-0.3506,-0.0255,-0.0499
H25,-0.3297,-0.1765,-0.1406
H26,-0.2384,0.0916,-0.3899
H27,-0.3463,0.1376,-0.2564
H28,-0.3744,-0.0134,-0.3420

Bonds of each atom but hydrogen, with their lengths:
C1: O2 0.1434, H16 0.1083, H17 0.1088, H18 0.1088
O2: C1 0.1434, P3 0.1574
P3: O2 0.1574, O4 0.1452, O5 0.1577, O7 0.1580
O4: P3 0.1452
O5: P3 0.1577, C6 0.1439
C6: O5 0.1439, H19 0.1084, H20 0.1086, H21 0.1087
O7: P3 0.1580, C8 0.1412
C8: O7 0.1412, C9 0.1511, H22 0.1088, H23 0.1090
C9: C8 0.1511, O10 0.1198, O11 0.1347
O10: C9 0.1198
O11: C9 0.1347, C12 0.1416
C12: O11 0.1416, C13 0.1522, H24 0.1090, H25 0.1088
C13: C12 0.1522, C14 0.1503, O15 0.1206
C14: C13 0.1503, H26 0.1085, H27 0.1091, H28 0.1090
O15: C13 0.1206

Double bonds: P3=O4, C9=O10, C13=O15

SMILES: COP(=O)(OC)OCC(=O)OCC(C)=O


atom,x (nm),y (nm),z (nm)
O1,-0.3504,0.0587,0.0882
C2,-0.2639,0.1352,0.0548
O3,-0.2905,0.2593,0.0087
C4,-0.1156,0.1101,0.0603
C5,-0.0824,-0.0331,0.0884
C6,0.0249,-0.0978,0.0420
C7,0.1307,-0.0434,-0.0446
C8,0.1920,-0.1341,-0.1487
C9,0.2712,-0.0962,-0.0275
H10,-0.3866,0.2686,0.0108
H11,-0.0720,0.1459,-0.0329
H12,-0.0769,0.1760,0.1387
H13,-0.1524,-0.0860,0.1516
H14,0.0372,-0.2019,0.0701
H15,0.1231,0.0609,-0.0715
H16,0.1533,-0.2347,-0.1543
H17,0.2195,-0.0902,-0.2433
H18,0.2861,-0.1712,0.0487
H19,0.3527,-0.0264,-0.0395

Bonds of each atom but hydrogen, with their lengths:
O1: C2 0.1202
C2: O1 0.1202, O3 0.1350, C4 0.1505
O3: C2 0.1350, H10 0.0966
C4: C2 0.1505, C5 0.1497, H11 0.1089, H12 0.1095
C5: C4 0.1497, C6 0.1336, H13 0.1081
C6: C5 0.1336, C7 0.1471, H14 0.1085
C7: C6 0.1471, C8 0.1511, C9 0.1511, H15 0.1080
C8: C7 0.1511, C9 0.1497, H16 0.1079, H17 0.1079
C9: C7 0.1511, C8 0.1497, H18 0.1080, H19 0.1080

Double bonds: O1=C2, C5=C6

SMILES: O=C(O)C/C=C\C1CC1